Conformers (computed, isolated molecules, atoms numbered as in the SMILES, hydrogens last, machine-learned potential, ±0.4 kJ/mol):

CCc1cccc(C(=O)CC2CC2)c1:

conformer: shape, relative energy (kJ/mol)
1: C1-C2-C3-C4 90°; C6-C7-C8-O9 -177°; C7-C8-C10-C11 176°; C8-C10-C11-C12 -88°, 0.00
2: C1-C2-C3-C4 81°; C6-C7-C8-O9 -179°; C7-C8-C10-C11 174°; C8-C10-C11-C12 -89°, 0.09
3: C1-C2-C3-C4 -90°; C6-C7-C8-O9 3°; C7-C8-C10-C11 176°; C8-C10-C11-C12 -89°, 0.59
4: C1-C2-C3-C4 89°; C6-C7-C8-O9 3°; C7-C8-C10-C11 176°; C8-C10-C11-C12 -158°, 0.60
5: C1-C2-C3-C4 -93°; C6-C7-C8-O9 -4°; C7-C8-C10-C11 -74°; C8-C10-C11-C12 -146°, 0.64

CCc1cccc(C(=O)CCN)c1:

1: C1-C2-C3-C4 89°; C6-C7-C8-O9 -179°; C7-C8-C10-C11 -179°; C8-C10-C11-N12 68°; C10-C11-N12-H26 170°, 0.00
2: C1-C2-C3-C4 -85°; C6-C7-C8-O9 180°; C7-C8-C10-C11 -179°; C8-C10-C11-N12 67°; C10-C11-N12-H26 -73°, 0.03
3: C1-C2-C3-C4 -95°; C6-C7-C8-O9 1°; C7-C8-C10-C11 -178°; C8-C10-C11-N12 67°; C10-C11-N12-H26 -73°, 0.51
4: C1-C2-C3-C4 90°; C6-C7-C8-O9 2°; C7-C8-C10-C11 -179°; C8-C10-C11-N12 68°; C10-C11-N12-H26 -73°, 0.56
5: C1-C2-C3-C4 86°; C6-C7-C8-O9 -179°; C7-C8-C10-C11 -177°; C8-C10-C11-N12 66°; C10-C11-N12-H26 58°, 3.17

CCc1cccc(C(=O)CN)c1:

1: C1-C2-C3-C4 87°; C6-C7-C8-O9 179°; C7-C8-C10-N11 -180°; C8-C10-N11-H23 58°, 0.00
2: C1-C2-C3-C4 90°; C6-C7-C8-O9 1°; C7-C8-C10-N11 180°; C8-C10-N11-H23 57°, 0.55
3: C1-C2-C3-C4 89°; C6-C7-C8-O9 -176°; C7-C8-C10-N11 171°; C8-C10-N11-H23 139°; hydrogen bond N11-H···O9 2.15 Å, 3.21
4: C1-C2-C3-C4 -23°; C6-C7-C8-O9 0°; C7-C8-C10-N11 180°; C8-C10-N11-H23 58°, 4.20

CCc1cccc(C(=O)CNC(C)=O)c1:

1: C1-C2-C3-C4 87°; C6-C7-C8-O9 -180°; C7-C8-C10-N11 180°; C8-C10-N11-C12 -175°; C10-N11-C12-C13 179°, 0.00
2: C1-C2-C3-C4 79°; C6-C7-C8-O9 -180°; C7-C8-C10-N11 179°; C8-C10-N11-C12 -174°; C10-N11-C12-C13 178°, 0.11
3: C1-C2-C3-C4 -91°; C6-C7-C8-O9 1°; C7-C8-C10-N11 -180°; C8-C10-N11-C12 177°; C10-N11-C12-C13 -178°, 0.23
4: C1-C2-C3-C4 20°; C6-C7-C8-O9 2°; C7-C8-C10-N11 179°; C8-C10-N11-C12 -177°; C10-N11-C12-C13 178°, 3.87